Electron affinities of radicals, calculated (gas phase, 298.15 K, ±2 kJ/mol)

| radical | anion | electron affinity (kJ/mol) |
| --- | --- | --- |
| [C]#CC(Cc1ccc(OC)cc1)(OC)OC | [C-]#CC(Cc1ccc(OC)cc1)(OC)OC | 341.8 |
| [C]#CCC(C)(OC)OC | [C-]#CCC(C)(OC)OC | 292.1 |
| [C]#CCC(C=C)(OC)OC | [C-]#CCC(C=C)(OC)OC | 290.8 |
| [C]#CCC(OC)(OC)C(=O)OC | [C-]#CCC(OC)(OC)C(=O)OC | 309.7 |
| [C]#CCC(OC)(OC)c1ccc(C#N)cc1 | [C-]#CCC(OC)(OC)c1ccc(C#N)cc1 | 327.2 |
| [C]#CCC(OC)OC | [C-]#CCC(OC)OC | 293.9 |
| [C]#CCCC(OC)(OC)OC(C)=O | [C-]#CCCC(OC)(OC)OC(C)=O | 297.5 |
| C#CCCC(OC)(OC)OC([CH2])=O | C#CCCC(OC)(OC)OC([CH2-])=O | 210.4 |
| [C]#CCCC(OC)(OC)c1ccccc1 | [C-]#CCCC(OC)(OC)c1ccccc1 | 289.4 |
| [CH2]C(=O)OC(CC(=C)C)(OC)OC | C=C(C)CC(OC)(OC)OC([CH2-])=O | 213.4 |